Proton affinities, calculated (isolated molecules, 298.15 K, ±0.03 eV)

COc1ccc(CSSCCCl)cc1

ion formed: atom; proton affinity (eV)
COc1ccc(C[SH+]SCCCl)cc1: S; 8.552
COc1ccc(CS[SH+]CCCl)cc1: S; 8.543
C[OH+]c1ccc(CSSCCCl)cc1: O; 8.353

COc1ccc(CSSC[Si](C)(C)C)cc1

COc1ccc(CS[SH+]C[Si](C)(C)C)cc1: S; 9.004
COc1ccc(C[SH+]SC[Si](C)(C)C)cc1: S; 8.857
C[OH+]c1ccc(CSSC[Si](C)(C)C)cc1: O; 8.163